Reaction enthalpies from bond strengths (computed, isolated molecules, 298.15 K, bond dissociation enthalpies in kcal/mol, ±0.5 kcal/mol)

C=CC(CC(=O)O)OCC=Cc1ccco1 + bromine, BrBr -> C=CC(CC(=O)O)OCC=CBr + 2-bromofuran, Brc1ccco1: ΔH 5.2 kcal/mol
  broken: C-C in C=CC(CC(=O)O)OCC=Cc1ccco1 127.3, Br-Br in bromine, BrBr 46.0
  formed: C-Br in C=CC(CC(=O)O)OCC=CBr 82.2, C-Br in 2-bromofuran, Brc1ccco1 85.9

O=C(Cl)C1CO1 + hydrogen sulfide, S -> mercaptooxirane, SC1CO1 + O=CCl: ΔH 9.5 kcal/mol
  broken: C-C in O=C(Cl)C1CO1 88.8, S-H in hydrogen sulfide, S 90.9
  formed: C-S in mercaptooxirane, SC1CO1 79.0, C-H in O=CCl 91.2